Conformers (calculated, isolated molecules, atoms numbered as in the SMILES, hydrogens last, machine-learned potential, ±0.1 kcal/mol)

N#Cc1ccc([C@H]2C(=O)N[C@H]2F)cc1:

conformer	shape	energy above the lowest (kcal/mol)
1	C5-C6-C7-C8 146°	0.00
2	C5-C6-C7-C8 -160°	0.01

N#Cc1ccc([C@H]2C(=O)N[C@H]2OC(F)(F)F)cc1:

conformer	shape	energy above the lowest (kcal/mol)
1	C5-C6-C7-C8 -173°; N10-C11-O12-C13 -89°; C11-O12-C13-F14 176°	0.00
2	C5-C6-C7-C8 -34°; N10-C11-O12-C13 -158°; C11-O12-C13-F14 -174°	0.32
3	C5-C6-C7-C8 167°; N10-C11-O12-C13 -151°; C11-O12-C13-F14 -53°	0.41
4	C5-C6-C7-C8 26°; N10-C11-O12-C13 18°; C11-O12-C13-F14 -68°	2.75

N#Cc1ccc([C@H]2C(=O)N[C@@H]2OC(F)(F)F)cc1:

conformer	shape	energy above the lowest (kcal/mol)
1	C5-C6-C7-C8 -147°; N10-C11-O12-C13 89°; C11-O12-C13-F14 -54°	0.00
2	C5-C6-C7-C8 168°; N10-C11-O12-C13 164°; C11-O12-C13-F14 56°	0.71
3	C5-C6-C7-C8 -24°; N10-C11-O12-C13 168°; C11-O12-C13-F14 176°	0.71
4	C5-C6-C7-C8 -142°; N10-C11-O12-C13 170°; C11-O12-C13-F14 -60°	0.75